# Computed bonds broken and formed (gas phase, 298.15 K, bond dissociation enthalpies in kcal/mol, ±0.6 kcal/mol)

COCNS(=O)(=O)c1cccc(C(N)=O)c1 + S → NS + COCNS(=O)(=O)c1cccc(C=O)c1: ΔH 32.2 kcal/mol
  broken: N-C in COCNS(=O)(=O)c1cccc(C(N)=O)c1 98.6, S-H in S 90.9
  formed: N-S in NS 66.6, C-H in COCNS(=O)(=O)c1cccc(C=O)c1 90.7